Enthalpies of isomers (calculated, gas phase, 298.15 K)

C13H18BN5O4S (±1 kcal/mol):

| isomer | enthalpy above the lowest of these (kcal/mol) |
| --- | --- |
| CN(c1cc2ccccc2c(NN)n1)[C@@H](B(O)O)S(=O)(=O)[C@@H]1CN1 | 0.0 |
| C[C@@]1(/C(C=O)=N/c2nccnn2)NCS[C@]2(O)C[C@@H](B(O)O)C[C@@H]21 | 3.2 |

C12H14OS (±0.2 kcal/mol):

| isomer | enthalpy above the lowest of these (kcal/mol) |
| --- | --- |
| O=C1[C@@H](Cc2ccccc2)CC[C@H]1S | 0.0 |
| O=C1[C@@H](Cc2ccccc2)CC[C@@H]1S | 0.1 |

C6H8N2O5 (±0.6 kcal/mol):

| isomer | enthalpy above the lowest of these (kcal/mol) |
| --- | --- |
| NC(=O)CC(=O)O/N=C/CC(=O)O | 0.0 |
| NC(=O)[C@@]12COCO[C@]1(C(=O)O)N2 | 5.0 |
| COC(=O)N1C[C@@H]([N+](=O)[O-])CC1=O | 39.9 |
| CC(=O)N/C(O)=C\C(=O)C[N+](=O)[O-] | 40.9 |
| COC[C@@H]1C(=O)NC(=O)[C@H]1[N+](=O)[O-] | 47.9 |

C8H15NO2Si (±0.2 kcal/mol):

| isomer | enthalpy above the lowest of these (kcal/mol) |
| --- | --- |
| COC(=O)/C=C/C=N/[Si](C)(C)C | 0.0 |
| COC(=O)/C=C\C=N\[Si](C)(C)C | 1.5 |
| COC(=O)/C=C/C=N\[Si](C)(C)C | 2.6 |
| COC(=O)/C=C\C=N/[Si](C)(C)C | 5.9 |

C19H28N2O2S (±0.3 kcal/mol):

| isomer | enthalpy above the lowest of these (kcal/mol) |
| --- | --- |
| NS(=O)(=O)[C@@H]1CCc2cnccc2[C@@H](CC[C@@H]2CCC[C@@H]3C[C@H]23)C1 | 0.0 |
| NS(=O)(=O)[C@@H]1CCc2cnccc2[C@@H](CC[C@@H]2CCC[C@H]3C[C@H]23)C1 | 27.0 |

C18H27NO (±0.3 kcal/mol):

| isomer | enthalpy above the lowest of these (kcal/mol) |
| --- | --- |
| C[C@@H]1CCC[C@H](C(C)(C)C)[C@@H]1C(=O)Nc1ccccc1 | 0.0 |
| C[C@@H]1CCC[C@@H](C(C)(C)C)[C@H]1C(=O)Nc1ccccc1 | 2.0 |
| C[C@@H]1CCC[C@@H](C(C)(C)C)[C@@H]1C(=O)Nc1ccccc1 | 3.3 |